Computed tautomers (isolated molecules, 298.15 K, from a machine-learned potential, ±0.5 kcal/mol)

tautomer A: tautomer B; ΔH (A to B) (kcal/mol); ΔG (A to B) (kcal/mol)
CCC(O)=COP(=O)(O)O: CCC(=O)COP(=O)(O)O; -10.7; -10.6
CC=C(O)COP(=O)(O)O: CCC(=O)COP(=O)(O)O; -12.6; -12.6